**Geometry, calculated (isolated molecules, Å, at the energy minimum)**

CC(=O)Nc1cnccc1O[C@@H](N)F, C8H10FN3O2

Rotational constants (GHz): 0.912, 0.493, 0.328

24
CC(=O)Nc1cnccc1O[C@@H](N)F C8H10FN3O2
H 1.5833 -2.5171 1.0851
H -2.5360 -1.3972 -1.2935
C -0.7362 -0.5905 -0.4259
N 1.3104 0.1592 0.5454
H -3.0911 2.9405 -1.1970
F -2.4427 0.7143 -2.3510
C -1.6293 -1.5954 -0.7451
N -0.1814 -3.2214 0.2687
C 0.6799 -2.2421 0.5679
C 0.4520 -0.9039 0.2463
C 2.5050 0.1097 1.2166
O 3.0064 -0.9185 1.6226
H -1.5018 2.9654 -1.6259
H -2.9369 0.7342 -0.4215
C 3.1436 1.4596 1.4373
H 2.7905 2.2168 0.7403
C -2.1740 1.1731 -1.0629
H -1.9761 -3.7063 -0.6027
N -2.1762 2.5738 -0.9822
O -0.9048 0.7402 -0.7159
H 0.9751 1.0639 0.2634
H 4.2196 1.3496 1.3458
H 2.9211 1.7868 2.4520
C -1.3006 -2.8946 -0.3676

C[C@@H]1CSC[C@H](Oc2cncnc2)C1, C10H14N2OS

Rotational constants (GHz): 1.467, 0.299, 0.264

28
C[C@@H]1CSC[C@H](Oc2cncnc2)C1 C10H14N2OS
H 0.8626 -3.2639 -0.2709
C -0.0620 0.0018 -0.0175
O 0.6772 1.2244 -0.1227
H 1.6678 -0.9999 0.7198
H -1.0837 0.2193 0.3045
H -1.3397 5.4288 -2.1727
N 0.3326 4.5772 -1.3182
C 0.8215 3.4607 -0.7970
S -1.0618 -2.2277 -1.2547
C -0.0489 -2.1487 1.3392
H 0.6945 -0.2225 1.9607
C -0.1393 -3.0105 0.0855
C -1.2351 2.3449 -1.1772
C -0.0859 -0.7161 -1.3569
H 0.1984 -3.8362 2.6800
N -1.7367 3.4684 -1.7038
C 0.6396 -0.8170 1.0476
C 0.0675 2.2899 -0.6950
C 0.6953 -2.8973 2.4379
H 0.7508 -2.2985 3.3466
H -0.5444 -0.1040 -2.1319
H 1.7151 -3.1255 2.1239
H -1.8991 1.4919 -1.1522
H -1.0694 -1.9444 1.6756
C -0.9329 4.5224 -1.7472
H -0.6627 -3.9427 0.2980
H 1.8430 3.4705 -0.4377
H 0.9359 -0.9454 -1.6640

CCCCCC1CCC1, C9H18

Rotational constants (GHz): 6.063, 0.497, 0.478

27
CCCCCC1CCC1 C9H18
H -2.7853 1.8325 -1.1810
H 0.2040 1.6694 -1.7725
H -1.5645 -0.0015 0.0597
H 1.4790 -4.4196 0.7452
C 0.4772 -1.8270 0.5154
C 1.6751 -3.7749 1.6025
H -0.9316 -0.5342 -1.4882
H 0.2502 -2.4635 -0.3454
H -0.8262 4.1591 -1.5662
C 1.7580 -2.3170 1.1748
C -0.5592 2.6574 0.0026
H 1.3988 -0.2584 -0.6246
H -2.2035 4.1510 -0.4513
C -1.4373 3.5351 -0.9160
H -2.0134 2.2745 -2.7169
C -1.8840 2.2448 -1.6370
C -0.7172 0.1049 -0.6259
H 0.4178 3.0350 0.2967
H 0.8668 -3.9231 2.3192
C -0.6267 1.5465 -1.0723
C 0.5535 -0.3773 0.0602
H 2.6007 -4.1100 2.0684
H 2.5909 -2.1838 0.4797
H 1.9787 -1.6905 2.0426
H 0.7639 0.2639 0.9216
H -0.3576 -1.9465 1.2128
H -1.1080 2.3531 0.8959

COc1ccc(COC(=O)O)cc1, C9H10O4

Rotational constants (GHz): 1.889, 0.376, 0.351

23
COc1ccc(COC(=O)O)cc1 C9H10O4
H 1.4554 -2.6977 0.4251
C 0.0934 -1.5243 -0.7599
C 1.6523 -0.6077 0.8259
O -2.7646 -0.3362 -1.5050
C 3.2304 0.2089 2.3843
O 2.6270 -0.8896 1.7282
H -4.8148 1.0178 0.1685
H -0.1649 1.8410 -0.6401
H -1.3807 -0.7765 -2.8862
C -1.4620 -0.0576 -2.0762
O -2.8505 1.7814 -0.7124
H 3.9804 -0.2130 3.0444
H 3.7094 0.8795 1.6691
C 1.0903 -1.7113 0.1784
H 2.5002 0.7674 2.9722
C 1.2061 0.6757 0.5257
H -1.4675 0.9529 -2.4764
H 1.6239 1.5410 1.0155
C 0.1963 0.8458 -0.4203
C -3.2999 0.6713 -0.8312
O -4.4555 0.2560 -0.2978
C -0.3683 -0.2419 -1.0727
H -0.3365 -2.3830 -1.2593